# Calculated enthalpies of homolysis (gas phase, 298.15 K, from a machine-learned potential, ±0.02 eV)

## CC(=O)OCC(=O)OCS(C)(=O)=O

bond	radicals formed	enthalpy of homolysis (eV)
C-H	[CH2]S(=O)(=O)COC(=O)COC(C)=O + hydrogen atom ([H])	4.551
C-O	acetyl radical (C[C]=O) + CS(=O)(=O)COC(=O)C[O]	4.515
C-O	CC(=O)OC[C]=O + CS(=O)(=O)C[O]	4.415
C-H	[CH2]C(=O)OCC(=O)OCS(C)(=O)=O + hydrogen atom ([H])	4.371
C-H	CC(=O)OCC(=O)O[CH]S(C)(=O)=O + hydrogen atom ([H])	4.370
C-C	methyl radical ([CH3]) + CS(=O)(=O)COC(=O)CO[C]=O	4.290
C-H	CC(=O)O[CH]C(=O)OCS(C)(=O)=O + hydrogen atom ([H])	4.115
C-C	[CH2]OC(C)=O + CS(=O)(=O)CO[C]=O	4.090
C-O	CC(=O)OCC([O])=O + [CH2]S(C)(=O)=O	3.965
C-O	CC([O])=O + [CH2]C(=O)OCS(C)(=O)=O	3.675
C-S	CC(=O)OCC(=O)OC[S](=O)=O + methyl radical ([CH3])	3.206
C-S	[CH2]OC(=O)COC(C)=O + C[S](=O)=O	3.005

## C=CN(C)CBr

bond	radicals formed	enthalpy of homolysis (eV)
C-H	[CH]=CN(C)CBr + hydrogen atom ([H])	4.891
C-H	C=[C]N(C)CBr + hydrogen atom ([H])	4.724
C-N	vinyl radical ([CH]=C) + C[N]CBr	4.348
C-H	C=CN(C)[CH]Br + hydrogen atom ([H])	4.161
C-H	[CH2]N(C=C)CBr + hydrogen atom ([H])	4.109
C-N	C=C[N]CBr + methyl radical ([CH3])	3.243
C-N	C=C[N]C + [CH2]Br	3.233
C-Br	[CH2]N(C)C=C + bromine atom ([Br])	2.857